## Heats of reaction, calculated (isolated molecules, 298.15 K, ±0.04 eV)

reaction: heat of reaction (eV); Gibbs energy of reaction (eV)
CCc1cc(Cc2ccccc2)nc(SC)n1 + ClCl → CCc1cc(Cc2cccc(Cl)c2)nc(SC)n1 + Cl: -1.286; -1.250
CCc1cc(Cc2ccccc2)nc(SC)n1 + ClCl → CCc1cc(Cc2ccccc2)nc(SCCl)n1 + Cl: -1.169; -1.122
CCc1cc(Cc2ccccc2)nc(SC)n1 + O[N+](=O)[O-] → CCc1cc(Cc2cccc([N+](=O)[O-])c2)nc(SC)n1 + O: -1.348; -1.262
CCc1cc(Cc2ccccc2)nc(SC)n1 + O[N+](=O)[O-] → CCc1nc(SC)nc(Cc2ccccc2)c1[N+](=O)[O-] + O: -1.077; -0.994